# Reaction energies (calculated, isolated molecules, 298.15 K, from a machine-learned potential, ±3 kJ/mol)

reaction,reaction enthalpy (kJ/mol),Gibbs energy of reaction (kJ/mol),log10 K
C=CCOC(=O)NCC(C)=O + O (water) = C=CCOC(=O)NCC(C)(O)O,-29,27,-4.7
C=CCOC(=O)NCC(C)=O + C (methane) = C=CC (propene) + COC(=O)NCC(C)=O,16,6,-1.1